# Proton affinities, calculated (gas phase, 298.15 K, from a machine-learned potential, ±0.02 eV)

## O=C1CC(c2ccccc2)CN1CO

ion formed                 atom  proton affinity (eV)
OCN1CC(c2ccccc2)CC1=[OH+]  O     9.382

## O=C1CC(c2ccccc2)CN1F

ion formed                atom  proton affinity (eV)
[OH+]=C1CC(c2ccccc2)CN1F  O     8.964

## O=C1CC(c2ccccc2)CN1O

ion formed                atom  proton affinity (eV)
ON1CC(c2ccccc2)CC1=[OH+]  O     9.219

## O=C1CC(c2ccccc2)CN1S

ion formed                atom  proton affinity (eV)
[OH+]=C1CC(c2ccccc2)CN1S  O     9.324